Heats of reaction, computed (isolated molecules, 298.15 K, ±0.7 kcal/mol):

reaction,reaction enthalpy (kcal/mol),Gibbs energy of reaction (kcal/mol),log10 K
CC(C)(C)C1CCC(=O)CC1 + hydrogen ([H][H]) → CC(C)(C)C1CCC(O)CC1,-14.9,-5.8,4.3
CC(C)(C)C1CCC(=O)CC1 + chlorine (ClCl) → CC(C)(C)C1CCC(=O)C(Cl)C1 + hydrogen chloride (Cl),-29.0,-28.2,20.7
CC(C)(C)C1CCC(=O)CC1 + hydroxylamine (NO) → CC(C)(C)C1CCC(=NO)CC1 + water (O),-11.2,-9.4,6.9
CC(C)(C)C1CCC(=O)CC1 + chlorine (ClCl) → CC(C)(C)C1CCC(=O)CC1Cl + hydrogen chloride (Cl),-29.4,-28.2,20.7
CC(C)(C)C1CCCCC1=O + hydrogen ([H][H]) → CC(C)(C)C1CCCCC1O,-13.6,-4.4,3.2
CC(C)(C)C1CCCCC1=O + water (O) → CC(C)(C)C1CCCCC1(O)O,-2.5,10.1,-7.4
CC(C)(C)C1CCCCC1=O + methane (C) → isobutane (CC(C)C) + CC1CCCCC1=O,1.5,-0.8,0.6
CC(C)(C)C1CCCCC1=O + methylamine (CN) → CN=C1CCCCC1C(C)(C)C + water (O),1.3,2.6,-1.9
CC(C)C1CC(C(C)(C)C)CCC1=O + chlorine (ClCl) → CC(C)C1(Cl)CC(C(C)(C)C)CCC1=O + hydrogen chloride (Cl),-30.5,-29.5,21.6
CC(C)C1CC(C(C)(C)C)CCC1=O + hydrogen ([H][H]) → CC(C)C1CC(C(C)(C)C)CCC1O,-14.1,-5.4,3.9
CC(C)C1CC(C(C)(C)C)CCC1=O + methane (C) → isobutane (CC(C)C) + CC1CCC(=O)C(C(C)C)C1,2.0,-0.2,0.2
CC(C)C1CC(C(C)(C)C)CCC1=O + hydroxylamine (NO) → CC(C)C1CC(C(C)(C)C)CCC1=NO + water (O),-10.7,-9.0,6.6
CC(C)C1CC(C(F)(F)F)CCC1=O + hydrogen ([H][H]) → CC(C)C1CC(C(F)(F)F)CCC1O,-15.3,-6.5,4.8
CC(C)C1CC(C(F)(F)F)CCC1=O + chlorine (ClCl) → CC(C)C1CC(C(F)(F)F)C(Cl)CC1=O + hydrogen chloride (Cl),-27.1,-26.1,19.1
CC(C)C1CC(C(F)(F)F)CCC1=O + methane (C) → CC1CC(C(F)(F)F)CCC1=O + propane (CCC),2.9,0.7,-0.5
CC(C)C1CC(C(F)(F)F)CCC1=O + methanol (CO) → COC1(O)CCC(C(F)(F)F)CC1C(C)C,-9.3,4.3,-3.2
CC(C)C1CC(CO)CCC1=O + methane (C) → ethane (CC) + CCC1CC(CO)CCC1=O,3.1,1.9,-1.4
CC(C)C1CC(CO)CCC1=O + water (O) → CC(C)C1CC(CO)CCC1(O)O,-4.5,7.5,-5.5
CC(C)C1CC(CO)CCC1=O → CC(C)C1CC(C=O)CCC1=O + hydrogen ([H][H]),17.3,8.8,-6.5
CC(C)C1CC(CO)CCC1=O + methylamine (CN) → CN=C1CCC(CO)CC1C(C)C + water (O),0.7,2.0,-1.5
CC(C)C1CC(Cl)CCC1=O + hydrogen cyanide (C#N) → CC(C)C1CC(Cl)CCC1(O)C#N,-10.9,0.5,-0.4
CC(C)C1CC(Cl)CCC1=O + methylamine (CN) → CN=C1CCC(Cl)CC1C(C)C + water (O),0.4,1.6,-1.2
CC(C)C1CC(Cl)CCC1=O → CC(C)C1CC=CCC1=O + hydrogen chloride (Cl),15.4,4.3,-3.1
CC(C)C1CC(Cl)CCC1=O + chlorine (ClCl) → CC(C)C1CC(Cl)(Cl)CCC1=O + hydrogen chloride (Cl),-28.6,-27.7,20.3
CC(C)C1CC(F)CCC1=O + chlorine (ClCl) → CC(C)C1CC(F)C(Cl)CC1=O + hydrogen chloride (Cl),-28.5,-27.8,20.4
CC(C)C1CC(F)CCC1=O + chlorine (ClCl) → CC(CCl)C1CC(F)CCC1=O + hydrogen chloride (Cl),-29.4,-28.6,21.0
CC(C)C1CC(F)CCC1=O + hydrogen ([H][H]) → CC(C)C1CC(F)CCC1O,-14.4,-5.7,4.1
CC(C)C1CC(F)CCC1=O + methanol (CO) → COC1(O)CCC(F)CC1C(C)C,-8.4,5.3,-3.9
CC(C)C1CC(O)CCC1=O + methane (C) → CC1CC(O)CCC1=O + propane (CCC),2.8,0.8,-0.6
CC(C)C1CC(O)CCC1=O + hydroxylamine (NO) → CC(C)C1CC(O)CCC1=NO + water (O),-10.5,-8.8,6.5
CC(C)C1CC(O)CCC1=O + chlorine (ClCl) → CC(C)(Cl)C1CC(O)CCC1=O + hydrogen chloride (Cl),-33.4,-32.1,23.5
CC(C)C1CC(O)CCC1=O + methanol (CO) → COC1(O)CCC(O)CC1C(C)C,-7.5,6.0,-4.4